Conformers, calculated (gas phase, atoms numbered as in the SMILES, hydrogens last, ±0.1 kcal/mol):

C=CC/C(=N\O)C(=O)O:

conformer: shape | energy above the lowest (kcal/mol)
1: C1-C2-C3-C4 109°; C2-C3-C4-N5 83°; C4-N5-O6-H15 178°; C3-C4-C7-O8 -3°; C4-C7-O9-H16 0°; hydrogen bond O9-H···N5 2.03 Å | 0.00
2: C1-C2-C3-C4 -10°; C2-C3-C4-N5 89°; C4-N5-O6-H15 178°; C3-C4-C7-O8 -3°; C4-C7-O9-H16 1°; hydrogen bond O9-H···N5 2.02 Å | 0.58
3: C1-C2-C3-C4 114°; C2-C3-C4-N5 -95°; C4-N5-O6-H15 -179°; C3-C4-C7-O8 -2°; C4-C7-O9-H16 180° | 1.74
4: C1-C2-C3-C4 9°; C2-C3-C4-N5 -89°; C4-N5-O6-H15 -179°; C3-C4-C7-O8 7°; C4-C7-O9-H16 -180° | 1.90
5: C1-C2-C3-C4 -9°; C2-C3-C4-N5 97°; C4-N5-O6-H15 179°; C3-C4-C7-O8 164°; C4-C7-O9-H16 179° | 3.69

O=C1NC(=O)[C@@H](c2ccc(F)cc2)N1:

conformer: shape; energy above the lowest (kcal/mol)
1: C4-C6-C7-C8 -89°; 0.00
2: C4-C6-C7-C8 92°; 0.03

CCCC(=O)c1cccc(Br)c1:

conformer: shape | energy above the lowest (kcal/mol)
1: C1-C2-C3-C4 -180°; C2-C3-C4-O5 0°; C3-C4-C6-C7 180° | 0.00
2: C1-C2-C3-C4 -180°; C2-C3-C4-O5 1°; C3-C4-C6-C7 0° | 0.12
3: C1-C2-C3-C4 -71°; C2-C3-C4-O5 -9°; C3-C4-C6-C7 -174° | 0.12
4: C1-C2-C3-C4 -180°; C2-C3-C4-O5 101°; C3-C4-C6-C7 173° | 0.68
5: C1-C2-C3-C4 -59°; C2-C3-C4-O5 106°; C3-C4-C6-C7 168° | 0.77

COCNC(=O)NCNC(C)=O:

1: C1-O2-C3-N4 66°; O2-C3-N4-C5 71°; C3-N4-C5-O6 165°; N4-C5-N7-C8 -172°; C5-N7-C8-N9 64°; hydrogen bond N7-H···O2 2.19 Å | 0.00
2: C1-O2-C3-N4 66°; O2-C3-N4-C5 70°; C3-N4-C5-O6 165°; N4-C5-N7-C8 -171°; C5-N7-C8-N9 64°; hydrogen bond N7-H···O2 2.16 Å | 0.12
3: C1-O2-C3-N4 -69°; O2-C3-N4-C5 98°; C3-N4-C5-O6 11°; N4-C5-N7-C8 169°; C5-N7-C8-N9 -64° | 0.43
4: C1-O2-C3-N4 177°; O2-C3-N4-C5 -84°; C3-N4-C5-O6 -19°; N4-C5-N7-C8 -171°; C5-N7-C8-N9 66° | 1.94

C=Cc1ccc(Cc2ccccc2)s1:

1: C1-C2-C3-C4 -178°; C5-C6-C7-C8 115°; C6-C7-C8-C9 139° | 0.00
2: C1-C2-C3-C4 180°; C5-C6-C7-C8 128°; C6-C7-C8-C9 -65° | 0.03
3: C1-C2-C3-C4 -179°; C5-C6-C7-C8 -69°; C6-C7-C8-C9 148° | 0.73
4: C1-C2-C3-C4 -180°; C5-C6-C7-C8 -64°; C6-C7-C8-C9 105° | 0.76
5: C1-C2-C3-C4 8°; C5-C6-C7-C8 119°; C6-C7-C8-C9 121° | 1.35

Br[C@@H](CCc1cccs1)Oc1ccccc1:

1: Br1-C2-C3-C4 -179°; C2-C3-C4-C5 53°; C3-C4-C5-C6 -102°; Br1-C2-O10-C11 82°; C2-O10-C11-C12 171° | 0.00
2: Br1-C2-C3-C4 -179°; C2-C3-C4-C5 54°; C3-C4-C5-C6 -104°; Br1-C2-O10-C11 79°; C2-O10-C11-C12 175° | 0.04
3: Br1-C2-C3-C4 -180°; C2-C3-C4-C5 54°; C3-C4-C5-C6 -97°; Br1-C2-O10-C11 82°; C2-O10-C11-C12 169° | 0.05
4: Br1-C2-C3-C4 -63°; C2-C3-C4-C5 -55°; C3-C4-C5-C6 107°; Br1-C2-O10-C11 77°; C2-O10-C11-C12 -3° | 0.43
5: Br1-C2-C3-C4 -64°; C2-C3-C4-C5 -55°; C3-C4-C5-C6 109°; Br1-C2-O10-C11 78°; C2-O10-C11-C12 -5° | 0.44